# Conformers of N#C[C@H](N)[C@]1(C[C@@H](Cc2nn[nH]n2)C(F)(F)F)CCCNC1 (calculated, gas phase, atoms numbered as in the SMILES, hydrogens last, from a machine-learned potential, ±0.1 kcal/mol)

conformer	shape	relative energy (kcal/mol)
1	C2-C3-N4-H24 -44°; C2-C3-C5-C6 65°; C3-C5-C6-C7 81°; C5-C6-C7-C8 99°; C6-C7-C8-C9 -156°; C3 on C5 equatorial; C6 on C5 axial	0.00
2	C2-C3-N4-H24 35°; C2-C3-C5-C6 55°; C3-C5-C6-C7 156°; C5-C6-C7-C8 73°; C6-C7-C8-C9 60°; C3 on C5 axial; C6 on C5 equatorial	3.90
3	C2-C3-N4-H24 -66°; C2-C3-C5-C6 -72°; C3-C5-C6-C7 74°; C5-C6-C7-C8 107°; C6-C7-C8-C9 -160°; C3 on C5 axial; C6 on C5 equatorial; hydrogen bond N4-H···N21 2.29 Å	4.49
4	C2-C3-N4-H24 -68°; C2-C3-C5-C6 75°; C3-C5-C6-C7 -64°; C5-C6-C7-C8 99°; C6-C7-C8-C9 53°; hydrogen bond N4-H···N10 2.25 Å	5.53
5	C2-C3-N4-H24 -61°; C2-C3-C5-C6 -161°; C3-C5-C6-C7 -175°; C5-C6-C7-C8 119°; C6-C7-C8-C9 -62°; C3 on C5 axial; C6 on C5 equatorial	5.68